Deprotonation enthalpies (calculated, gas phase, 298.15 K, ±2 kJ/mol)

O=CCCC(=O)CC(=O)O:

ion formed,atom,deprotonation enthalpy (kJ/mol)
O=CCCC(=O)[CH-]C(=O)O,C,1365.8
O=CCCC(=O)CC(=O)[O-],O,1391.8

CC(=O)CC(C(=O)O)C(=O)O:

ion formed,atom,deprotonation enthalpy (kJ/mol)
CC(=O)CC(C(=O)[O-])C(=O)O,O,1324.2
CC(=O)C[C-](C(=O)O)C(=O)O,C,1368.9

Nc1cnc(C=O)nc1:

ion formed,atom,deprotonation enthalpy (kJ/mol)
[NH-]c1cnc(C=O)nc1,N,1426.4